Geometry, computed (isolated molecules, Å, at the energy minimum)

28
C11H13NO2S
H -3.1827 -1.1844 -2.7259
H -2.5752 1.0497 0.3473
C 0.5420 -0.2293 0.4822
C -0.2308 -0.0435 -1.8412
H 3.4017 1.2570 2.5900
C 2.5224 0.9694 3.1585
C 1.7459 -0.6946 1.1129
C -0.6730 0.2947 0.9424
H -0.0604 -0.1760 -2.9022
C 0.7376 -0.3955 -0.9008
H 1.6673 1.5905 2.9044
C -2.5268 0.8434 -2.3381
S 2.1297 -0.7158 2.7984
C -1.4246 0.4852 -1.3781
O 3.3256 -1.4895 2.9667
H 2.3938 -1.1921 -1.9673
H -0.8565 0.4021 2.0021
H 2.7209 1.0137 4.2271
H 3.5817 -1.5427 0.2225
H -2.1045 0.9989 -3.3319
O 0.9412 -1.0372 3.5328
H -4.0562 -0.3896 -1.4215
H -2.9765 1.7902 -2.0337
N 1.9939 -0.9392 -1.0835
C -1.6301 0.6438 0.0098
C -3.6072 -0.2348 -2.4018
H -4.3968 0.0442 -3.0982
C 2.5978 -1.1185 0.1272

Structure: CCc1ccc2c(S(C)(=O)=O)c[nH]c2c1

10
C4H4N2
H 0.6384 2.0334 -0.1840
H -0.3983 0.9689 1.8653
C 0.5094 0.1792 -1.2766
C -0.5695 -0.9291 0.8566
C -0.2251 0.4175 0.9532
N 0.1627 -1.1047 -1.3152
H 0.9443 0.5593 -2.1900
H -1.0173 -1.4555 1.6876
C 0.3386 0.9964 -0.1610
N -0.3832 -1.6655 -0.2358

Structure: c1ccnnc1

31
C16H14O
O -0.2297 0.8728 -1.5001
H -5.4301 -2.7644 1.3025
C -3.4781 0.7150 -3.0693
C 0.4364 0.3803 -0.3479
H -1.7794 -0.7036 0.0959
H 2.3308 0.5809 -1.3075
H -5.2350 -0.3391 -2.3966
C 2.6379 1.1531 1.9994
C 4.0080 -0.5215 3.0592
H 3.3303 -1.3590 -0.1545
C -3.5778 -0.6042 -1.0625
H -3.9551 1.1124 -3.9538
H 4.5426 -2.1950 1.8257
H -1.5814 1.6538 -3.4779
C 1.8567 0.9107 -0.3830
C -4.2009 -0.0982 -2.2011
H -0.0752 0.7199 0.5575
C -4.2991 -1.4419 -0.1530
H 4.5437 -0.8840 3.9248
C -2.1535 1.0238 -2.8125
C -1.5296 0.5161 -1.6701
C 3.3228 -0.7862 0.7645
H 2.1093 2.0970 2.0467
C 2.6327 0.4248 0.8101
H 1.8235 2.0001 -0.3989
H 3.3203 1.2662 4.0291
C 3.3208 0.6860 3.1171
C -4.9001 -2.1468 0.6211
C -2.2359 -0.2978 -0.7928
H 0.4378 -0.7137 -0.3513
C 4.0075 -1.2574 1.8793

Structure: C#Cc1cccc(OCCc2ccccc2)c1